Computed proton affinities (gas phase, 298.15 K, machine-learned potential, ±0.6 kcal/mol)

CC(C)(C)C1CCCC1C(=O)OO

ion formed,atom,proton affinity (kcal/mol)
CC(C)(C)C1CCCC1C(=[OH+])OO,O,196.5

CC(C)(C)C1CCCC1C(N)=O

ion formed,atom,proton affinity (kcal/mol)
CC(C)(C)C1CCCC1C(N)=[OH+],O,215.4